# Proton affinities of OC1CCCN1, calculated (isolated molecules, 298.15 K, from a machine-learned potential, ±0.018 eV)

ion formed: atom, proton affinity (eV)
OC1CCC[NH2+]1: N, 9.654